Calculated proton affinities (gas phase, 298.15 K, ±0.018 eV):

CC(C)C1C=N1

ion formed,atom,proton affinity (eV)
CC(C)C1C=[NH+]1,N,8.692

COC(=O)C1C=N1

ion formed,atom,proton affinity (eV)
COC(=[OH+])C1C=N1,O,8.579
COC(=O)C1C=[NH+]1,N,8.235
C[OH+]C(=O)C1C=N1,O,7.707

CS(=O)C1C=N1

ion formed,atom,proton affinity (eV)
CS(=[OH+])C1C=N1,O,9.023

C[Si](C)(C)C1C=N1

ion formed,atom,proton affinity (eV)
C[Si](C)(C)C1C=[NH+]1,N,8.775

FC(F)(F)C1C=N1

ion formed,atom,proton affinity (eV)
FC(F)(F)C1C=[NH+]1,N,7.785

N#CC1C=N1

ion formed,atom,proton affinity (eV)
[NH+]#CC1C=N1,N,8.036
N#CC1C=[NH+]1,N,7.558

N#CCC1C=N1

ion formed,atom,proton affinity (eV)
[NH+]#CCC1C=N1,N,8.220
N#CCC1C=[NH+]1,N,8.164

NCC1C=N1

ion formed,atom,proton affinity (eV)
[NH3+]CC1C=N1,N,9.469
NCC1C=[NH+]1,N,8.788